Computed bonds broken and formed (gas phase, 298.15 K, bond dissociation enthalpies in kJ/mol, machine-learned potential, ±3 kJ/mol)

CN(C)c1ccc(Cc2ccccc2)nn1 + [H][H] -> Cc1ccc(N(C)C)nn1 + c1ccccc1
Broken: C-C in CN(C)c1ccc(Cc2ccccc2)nn1 383.9, H-H in [H][H] 435.4
Formed: C-H in Cc1ccc(N(C)C)nn1 377.8, C-H in c1ccccc1 471.0
ΔH = 819.3 - 848.8 = -29.5 kJ/mol